Isomers of C15H25NO2SSi (calculated, isolated molecules, 298.15 K, ±4 kJ/mol)

isomer: enthalpy above the lowest of these (kJ/mol)
- C#C[C@H]1SCC[C@H]([Si](C)(C)C)[C@H]1/C(COC1CC1)=N/O: 241
- C#C[C@H](C)C[Si](C)(C)[C@@]12CC[C@@H]1CN(C(=O)OC)CS2: 0